A relaxed molecule, computed positions (pm). Atoms in the order of the SMILES, hydrogens last

C[Si](C)(C)[C@@H]1C(=O)NC(=O)[C@H]1CCO

Bonds of each atom but hydrogen, with their lengths:
C1: Si2 185.8, H15 109.1, H16 109.1, H17 109.0
Si2: C1 185.8, C3 186.6, C4 186.6, C5 190.5
C3: Si2 186.6, H18 108.9, H19 109.1, H20 109.2
C4: Si2 186.6, H21 109.1, H22 109.0, H23 109.1
C5: Si2 190.5, C6 150.3, C11 153.9, H24 109.1
C6: C5 150.3, O7 120.6, N8 139.4
O7: C6 120.6
N8: C6 139.4, C9 137.4, H25 100.7
C9: N8 137.4, O10 121.2, C11 151.7
O10: C9 121.2
C11: C5 153.9, C9 151.7, C12 153.4, H26 109.1
C12: C11 153.4, C13 152.7, H27 109.3, H28 109.2
C13: C12 152.7, O14 141.5, H29 109.1, H30 109.0
O14: C13 141.5, H31 96.4

C1: at (-209.8, 130.6, -238.8)
Si2: at (-105.3, 4.8, -150.6)
C3: at (37.9, -50.6, -256.6)
C4: at (-208.1, -141.0, -95.9)
C5: at (-32.5, 83.4, 6.9)
C6: at (62.0, 194.4, -29.6)
O7: at (37.9, 299.6, -83.5)
N8: at (190.3, 153.4, 6.4)
C9: at (194.4, 32.2, 71.1)
O10: at (295.5, -24.9, 105.7)
C11: at (51.5, -15.0, 90.3)
C12: at (11.3, -18.3, 238.3)
C13: at (109.6, -93.7, 327.5)
O14: at (151.1, -216.6, 271.0)
H15: at (-247.6, 90.6, -333.0)
H16: at (-295.6, 159.7, -178.1)
H17: at (-152.0, 220.6, -260.0)
H18: at (1.9, -102.1, -345.6)
H19: at (104.0, -119.2, -203.4)
H20: at (97.3, 34.8, -289.7)
H21: at (-289.0, -109.1, -30.0)
H22: at (-149.0, -215.7, -42.9)
H23: at (-253.3, -190.0, -182.3)
H24: at (-115.5, 126.0, 63.5)
H25: at (272.6, 207.4, -14.9)
H26: at (47.3, -117.4, 52.9)
H27: at (0.4, 83.8, 275.7)
H28: at (-87.1, -65.3, 243.6)
H29: at (196.3, -31.0, 348.9)
H30: at (61.4, -116.9, 422.5)
H31: at (222.0, -194.5, 209.6)